Conformers (computed, gas phase, atoms numbered as in the SMILES, hydrogens last, from a machine-learned potential, ±0.1 kcal/mol):

CP(C)[C@]1(B(O)O)C[C@@H](F)C[C@@H](C=O)S1:

conformer	shape	energy above the lowest (kcal/mol)
1	C1-P2-C4-B5 -44°; P2-C4-B5-O6 -81°; C4-B5-O6-H22 180°; C4-B5-O7-H23 4°; C11-C12-C13-O14 -75°; P2 on C4 equatorial; B5 on C4 axial; F10 on C9 axial; C13 on C12 axial	0.00
2	C1-P2-C4-B5 -62°; P2-C4-B5-O6 109°; C4-B5-O6-H22 2°; C4-B5-O7-H23 0°; C11-C12-C13-O14 -110°; P2 on C4 equatorial; B5 on C4 axial; F10 on C9 axial; C13 on C12 axial	2.65
3	C1-P2-C4-B5 171°; P2-C4-B5-O6 -138°; C4-B5-O6-H22 -9°; C4-B5-O7-H23 0°; C11-C12-C13-O14 -33°; P2 on C4 equatorial; B5 on C4 axial; F10 on C9 axial; C13 on C12 axial	2.96
4	C1-P2-C4-B5 -36°; P2-C4-B5-O6 -70°; C4-B5-O6-H22 -175°; C4-B5-O7-H23 179°; C11-C12-C13-O14 -16°; P2 on C4 equatorial; B5 on C4 axial; F10 on C9 axial; C13 on C12 axial	4.62
5	C1-P2-C4-B5 -62°; P2-C4-B5-O6 -58°; C4-B5-O6-H22 -177°; C4-B5-O7-H23 177°; C11-C12-C13-O14 -17°; P2 on C4 equatorial; B5 on C4 axial; F10 on C9 axial; C13 on C12 axial	4.63

CC(=O)[C@H]1CCCSC1:

conformer	shape	energy above the lowest (kcal/mol)
1	C1-C2-C4-C5 84°; C2 on C4 equatorial	0.00
2	C1-C2-C4-C5 -44°; C2 on C4 equatorial	1.38
3	C1-C2-C4-C5 68°	4.72
4	C1-C2-C4-C5 86°	4.86
5	C1-C2-C4-C5 160°	5.11

C=C[C@H](O/C=C/[SiH3])Oc1ccccc1:

conformer	shape	energy above the lowest (kcal/mol)
1	C1-C2-C3-O4 132°; C2-C3-O4-C5 -63°; C3-O4-C5-C6 178°; C2-C3-O8-C9 -163°; C3-O8-C9-C10 -14°	0.00
2	C1-C2-C3-O4 135°; C2-C3-O4-C5 -62°; C3-O4-C5-C6 177°; C2-C3-O8-C9 -162°; C3-O8-C9-C10 165°	0.02
3	C1-C2-C3-O4 -14°; C2-C3-O4-C5 -68°; C3-O4-C5-C6 178°; C2-C3-O8-C9 -163°; C3-O8-C9-C10 -11°	0.19
4	C1-C2-C3-O4 -123°; C2-C3-O4-C5 89°; C3-O4-C5-C6 -5°; C2-C3-O8-C9 -165°; C3-O8-C9-C10 172°	0.82
5	C1-C2-C3-O4 -118°; C2-C3-O4-C5 167°; C3-O4-C5-C6 4°; C2-C3-O8-C9 -99°; C3-O8-C9-C10 -157°	1.05

C=C[C@H](O/C=C\[SiH3])Oc1ccccc1:

conformer	shape	energy above the lowest (kcal/mol)
1	C1-C2-C3-O4 133°; C2-C3-O4-C5 -63°; C3-O4-C5-C6 -177°; C2-C3-O8-C9 -163°; C3-O8-C9-C10 -15°	0.00
2	C1-C2-C3-O4 135°; C2-C3-O4-C5 -65°; C3-O4-C5-C6 -168°; C2-C3-O8-C9 -164°; C3-O8-C9-C10 -13°	0.00
3	C1-C2-C3-O4 -107°; C2-C3-O4-C5 -66°; C3-O4-C5-C6 177°; C2-C3-O8-C9 -164°; C3-O8-C9-C10 167°	1.00
4	C1-C2-C3-O4 -108°; C2-C3-O4-C5 -67°; C3-O4-C5-C6 179°; C2-C3-O8-C9 -165°; C3-O8-C9-C10 -12°	1.00
5	C1-C2-C3-O4 -117°; C2-C3-O4-C5 77°; C3-O4-C5-C6 163°; C2-C3-O8-C9 -164°; C3-O8-C9-C10 167°	1.76

C#CC/C=C/O[C@H](C=C)CC(C)=O:

conformer	shape	energy above the lowest (kcal/mol)
1	C2-C3-C4-C5 -120°; C4-C5-O6-C7 6°; C5-O6-C7-C8 -80°; O6-C7-C8-C9 -8°; O6-C7-C10-C11 -169°	0.00
2	C2-C3-C4-C5 -121°; C4-C5-O6-C7 -1°; C5-O6-C7-C8 -72°; O6-C7-C8-C9 146°; O6-C7-C10-C11 -166°	0.18
3	C2-C3-C4-C5 0°; C4-C5-O6-C7 0°; C5-O6-C7-C8 -77°; O6-C7-C8-C9 135°; O6-C7-C10-C11 -55°	0.44
4	C2-C3-C4-C5 -120°; C4-C5-O6-C7 1°; C5-O6-C7-C8 -160°; O6-C7-C8-C9 137°; O6-C7-C10-C11 -165°	0.66
5	C2-C3-C4-C5 -1°; C4-C5-O6-C7 7°; C5-O6-C7-C8 -82°; O6-C7-C8-C9 -2°; O6-C7-C10-C11 73°	1.07

C#CC/C=C\O[C@H](C=C)CC(C)=O:

conformer	shape	energy above the lowest (kcal/mol)
1	C2-C3-C4-C5 -124°; C4-C5-O6-C7 161°; C5-O6-C7-C8 -79°; O6-C7-C8-C9 -5°; O6-C7-C10-C11 -63°	0.00
2	C2-C3-C4-C5 -125°; C4-C5-O6-C7 165°; C5-O6-C7-C8 -75°; O6-C7-C8-C9 -8°; O6-C7-C10-C11 -169°	0.17
3	C2-C3-C4-C5 93°; C4-C5-O6-C7 175°; C5-O6-C7-C8 -81°; O6-C7-C8-C9 -4°; O6-C7-C10-C11 -64°	0.19
4	C2-C3-C4-C5 -132°; C4-C5-O6-C7 161°; C5-O6-C7-C8 -74°; O6-C7-C8-C9 125°; O6-C7-C10-C11 -68°	0.52
5	C2-C3-C4-C5 116°; C4-C5-O6-C7 -151°; C5-O6-C7-C8 -74°; O6-C7-C8-C9 123°; O6-C7-C10-C11 -54°	0.81